Calculated positions (Å) and forces (eV/Å, ±0.009), a distorted molecule. Atoms in the order of the SMILES, hydrogens last

**CC(C)[C@@H]1CCC[C@H]1P(=O)(O)O**

Energy above the relaxed shape: 0.53 eV

{"atoms": ["C", "C", "C", "C", "C", "C", "C", "C", "P", "O", "O", "O", "H", "H", "H", "H", "H", "H", "H", "H", "H", "H", "H", "H", "H", "H", "H", "H", "H"],
 "positions": [[-0.03, 1.92, 2.22], [0.44, 0.59, 1.62], [1.91, 0.44, 1.64], [-0.27, 0.44, 0.19], [-1.73, 0.6, 0.17], [-2.17, -0.25, -1.02], [-1.34, -1.51, -0.87], [0.0, -0.94, -0.42], [1.22, -0.91, -1.71], [2.56, -0.35, -1.47], [0.44, -0.14, -2.89], [1.3, -2.43, -2.2], [0.37, 2.77, 1.61], [-1.1, 2.07, 2.3], [0.43, 2.07, 3.22], [-0.02, -0.19, 2.24], [2.27, 0.6, 2.62], [2.22, -0.52, 1.23], [2.34, 1.22, 0.96], [0.2, 1.21, -0.43], [-2.08, 1.63, 0.13], [-2.19, 0.17, 1.1], [-3.26, -0.48, -1.0], [-1.98, 0.3, -1.92], [-1.29, -2.05, -1.85], [-1.8, -2.12, -0.11], [0.48, -1.66, 0.34], [0.99, 0.46, -3.34], [2.16, -2.69, -2.53]],
 "forces": [[1.69, 1.11, -0.01], [-3.26, -0.13, -0.29], [0.53, 0.65, -2.16], [3.2, 0.2, 1.07], [-2.12, -0.2, 0.94], [-1.54, -0.15, 0.84], [-0.52, 0.28, -1.86], [1.52, -1.71, 1.37], [0.38, 0.3, -1.14], [-0.28, 0.09, 0.23], [-1.06, -1.6, 1.35], [-1.0, 0.08, 0.36], [-0.37, -0.63, 0.34], [-0.25, -0.3, -0.01], [-0.37, -0.16, -0.36], [0.19, 0.04, -0.21], [0.58, 0.01, 1.12], [0.13, 0.06, 0.21], [-0.06, -0.56, 0.53], [-0.11, 0.01, -0.07], [0.13, -0.06, -0.16], [0.36, 0.19, -0.57], [0.56, 0.18, -0.01], [0.34, 0.18, -0.86], [-0.01, 0.15, 1.04], [0.12, -0.41, 0.19], [-0.63, 1.02, -0.85], [1.29, 1.27, -0.94], [0.56, 0.08, -0.11]]}